## Conformers of C=C[C@@H]1CN1c1ccc(OC)cc1 (calculated, isolated molecules, atoms numbered as in the SMILES, hydrogens last, ±0.4 kJ/mol)

conformer: shape | energy above the lowest (kJ/mol)
1: C1-C2-C3-C4 -145°; C4-N5-C6-C7 -54°; C8-C9-O10-C11 -2° | 0.00
2: C1-C2-C3-C4 -144°; C4-N5-C6-C7 -54°; C8-C9-O10-C11 -180° | 0.14
3: C1-C2-C3-C4 -150°; C4-N5-C6-C7 44°; C8-C9-O10-C11 1° | 3.32
4: C1-C2-C3-C4 -150°; C4-N5-C6-C7 43°; C8-C9-O10-C11 179° | 3.88